Distorted molecules: calculated forces (nN, ±0.014) and positions (pm); atoms in the order of the SMILES, hydrogens last

# Fc1ccc(/C=N/CCCl)cc1

Energy above the relaxed shape: 1773 zJ

atom Fx Fy Fz x y z
F1 8.387 3.577 -0.080 471.3 87.6 52.3
C2 -1.243 13.354 -10.520 349.4 60.6 50.8
C3 -12.882 -24.464 18.073 308.5 -36.0 104.1
C4 10.718 12.081 -8.102 148.0 -92.2 116.5
C5 -0.824 -0.826 -0.564 82.6 -25.4 18.6
C6 17.690 -17.128 22.502 -58.9 -65.9 1.4
N7 -24.047 10.919 -21.113 -113.6 -10.8 -75.8
C8 4.211 34.226 -35.325 -255.6 -77.7 -75.2
C9 7.823 4.795 -2.076 -371.3 39.2 -36.6
Cl10 -0.760 -0.794 -0.197 -338.6 94.4 131.6
C11 1.991 -4.363 10.729 141.0 80.9 -81.6
C12 0.900 0.495 -4.968 261.2 129.8 -36.9
H13 0.198 1.527 -2.557 361.6 -96.9 184.3
H14 -1.825 -6.372 3.890 138.8 -179.8 158.8
H15 2.725 4.126 -1.917 -104.7 -167.0 66.7
H16 1.874 -0.563 3.672 -292.5 -97.5 -185.4
H17 -7.259 -27.459 29.859 -273.6 -127.3 -16.4
H18 -4.275 -1.536 0.321 -461.1 -6.2 -52.4
H19 -0.036 -5.046 1.424 -365.2 146.5 -94.5
H20 -2.974 2.217 -3.481 72.0 140.1 -125.5
H21 -0.393 1.236 0.426 314.0 196.4 -104.3

# O=C(O)CC1=C[C@H](S)C1

Energy above the relaxed shape: 52 zJ

atom Fx Fy Fz x y z
O1 -0.191 0.133 -0.354 -151.7 -134.6 -109.9
C2 -1.622 -2.045 -0.622 -98.2 -58.0 -186.0
O3 -1.700 -1.261 -0.446 -124.4 -53.4 -318.0
C4 4.812 -0.873 3.313 4.2 37.8 -152.9
C5 0.722 -0.401 -0.120 38.3 38.0 -5.1
C6 -5.315 1.962 0.948 152.2 11.3 65.1
C7 -0.571 -1.071 -0.282 82.5 44.4 197.9
S8 0.402 0.003 0.638 71.6 -86.4 321.7
C9 3.974 0.969 -1.107 -50.3 69.6 116.0
H10 1.123 0.945 0.164 -196.2 -119.1 -333.9
H11 -0.950 2.852 -1.211 -24.3 133.7 -180.5
H12 -0.990 0.192 -0.042 98.1 13.4 -206.6
H13 2.513 -0.752 -0.720 248.9 -19.2 43.6
H14 0.133 0.193 -0.381 118.2 129.6 255.6
H15 -0.144 -0.159 -0.377 30.9 -184.1 241.2
H16 -0.686 0.411 0.008 -82.1 172.5 121.6
H17 -1.513 -1.097 0.590 -127.0 -0.8 131.3